**Computed geometry (gas phase, Å, at the energy minimum)**

COCC[C@H](CC1CC1)C1CC1, C11H20O:

32
C11H20O
C 1.5583 -3.3586 1.3755
O 0.7707 -2.5859 0.5031
C -0.0847 -1.7135 1.2125
C -0.9062 -0.9211 0.2195
C -0.0753 -0.0834 -0.7527
C 0.7369 1.0255 -0.0729
C -0.0807 2.0626 0.6550
C 0.5998 2.9562 1.6517
C -0.3766 1.9122 2.1218
C -0.9585 0.4743 -1.8431
C -1.2468 -0.3730 -3.0479
C -0.3443 0.8277 -3.1660
H 2.1801 -2.7233 2.0146
H 2.1998 -3.9884 0.7661
H 0.9357 -3.9916 2.0158
H 0.5156 -1.0537 1.8509
H -0.7435 -2.2934 1.8707
H -1.5931 -0.2763 0.7726
H -1.5137 -1.6218 -0.3572
H 0.6399 -0.7568 -1.2345
H 1.4519 0.5872 0.6295
H 1.3314 1.5223 -0.8444
H -0.8585 2.5356 0.0697
H 1.6489 2.7747 1.8357
H 0.3011 3.9917 1.7050
H -1.3352 2.2443 2.4908
H 0.0272 1.0469 2.6265
H -1.7705 1.1095 -1.5105
H -2.2256 -0.3158 -3.4990
H -0.7841 -1.3490 -3.0825
H -0.7147 1.6909 -3.6975
H 0.7149 0.6441 -3.2786

Rotational constants (GHz): 0.835, 0.710, 0.436

CS(=O)(=O)/C=C/C(C=O)C=O, C6H8O4S:

19
C6H8O4S
C 0.8885 0.7197 -2.9681
S -0.4754 1.1510 -1.9348
O -0.1594 2.3821 -1.2756
O -1.6771 1.0184 -2.7034
C -0.4914 -0.1323 -0.7311
C -0.1036 0.1153 0.5166
C -0.1767 -0.8930 1.6212
C -1.2690 -0.4936 2.6060
O -1.0482 -0.2075 3.7542
C 1.1485 -1.0564 2.3434
O 2.1689 -0.5410 1.9659
H 0.9135 1.4696 -3.7560
H 0.7176 -0.2657 -3.3928
H 1.8002 0.7500 -2.3790
H -0.8671 -1.0873 -1.0754
H 0.2608 1.1043 0.7682
H -0.4627 -1.8700 1.2140
H -2.2890 -0.4670 2.1893
H 1.1214 -1.6965 3.2375

Rotational constants (GHz): 1.866, 0.469, 0.418

CS(=O)(=O)/C=C\C(C=O)C=O, C6H8O4S:

19
C6H8O4S
C -1.3240 2.0692 0.7322
S -1.4905 0.5974 -0.2184
O -2.6741 0.7007 -1.0172
O -1.3210 -0.5261 0.6648
C -0.1213 0.6554 -1.3195
C 0.9818 -0.0901 -1.2213
C 1.3087 -1.1021 -0.1674
C 1.3345 -0.5447 1.2550
O 1.4675 0.6235 1.5107
C 0.4397 -2.3601 -0.1853
O 0.6723 -3.2782 0.5557
H -2.1729 2.0756 1.4133
H -0.3840 2.0292 1.2757
H -1.3711 2.9246 0.0640
H -0.2639 1.3463 -2.1394
H 1.7192 0.0460 -2.0025
H 2.3267 -1.4708 -0.3283
H 1.2607 -1.3156 2.0350
H -0.3882 -2.3801 -0.9071

Rotational constants (GHz): 1.559, 0.784, 0.689

C=CNc1nc(S(C)(=O)=O)ns1, C5H7N3O2S2:

19
C5H7N3O2S2
C 3.1767 -0.0696 3.3307
C 2.6107 0.0642 2.1325
N 1.2568 -0.1327 1.8829
C 0.6692 -0.0074 0.6745
N -0.6153 -0.2043 0.4873
C -0.8658 0.0022 -0.8268
S -2.5499 -0.1989 -1.3869
C -2.4243 0.1633 -3.1046
O -3.3321 0.8171 -0.7557
O -2.8875 -1.5785 -1.2275
N 0.0727 0.3349 -1.6718
S 1.4850 0.4226 -0.7958
H 4.2339 0.1006 3.4442
H 2.6043 -0.3470 4.2044
H 3.1907 0.3410 1.2625
H 0.6422 -0.3911 2.6378
H -2.0753 1.1825 -3.2323
H -3.4387 0.0493 -3.4809
H -1.7534 -0.5480 -3.5746

Rotational constants (GHz): 1.969, 0.371, 0.333